Calculated bond lengths and angles of O=C(O)C[C@@H](Br)CCS (gas phase, atoms numbered as in the SMILES, hydrogens last):

| bond | length (Å) |
| --- | --- |
| O1=C2 | 1.201 |
| C2-O3 | 1.346 |
| C2-C4 | 1.506 |
| C4-C5 | 1.513 |
| C5-Br6 | 1.962 |
| C5-C7 | 1.515 |
| C7-C8 | 1.521 |
| C8-S9 | 1.814 |

| angle | value (degrees) |
| --- | --- |
| O1-C2-O3 | 123.1 |
| O1-C2-C4 | 125.2 |
| O3-C2-C4 | 111.6 |
| C2-C4-C5 | 112.6 |
| C4-C5-Br6 | 108.3 |
| C4-C5-C7 | 112.1 |
| Br6-C5-C7 | 109.9 |
| C5-C7-C8 | 114.9 |
| C7-C8-S9 | 114.2 |